Calculated positions (Å), a relaxed molecule. Atoms in the order of the SMILES, hydrogens last

25
C6H12N2O4S
C 1.09 -0.22 1.74
N 0.61 -0.79 0.49
C 1.50 -0.75 -0.63
S 1.34 0.78 -1.61
C 0.53 0.31 -3.10
O 2.67 1.21 -1.94
O 0.47 1.67 -0.88
C -0.70 -1.05 0.20
O -1.04 -1.30 -0.94
C -1.69 -1.00 1.34
C -2.05 0.38 1.89
N -1.72 1.44 1.13
O -2.63 0.47 2.95
H 1.21 0.86 1.66
H 2.06 -0.67 1.98
H 0.40 -0.44 2.54
H 1.33 -1.58 -1.31
H 2.54 -0.74 -0.29
H 1.16 -0.38 -3.64
H 0.41 1.24 -3.67
H -0.43 -0.12 -2.85
H -1.37 -1.60 2.18
H -2.61 -1.44 0.95
H -1.12 1.40 0.32
H -1.95 2.35 1.50

Bonds of each atom but hydrogen, with their lengths:
C1: N2 1.46, H14 1.09, H15 1.10, H16 1.08
N2: C1 1.46, C3 1.43, C8 1.37
C3: N2 1.43, S4 1.82, H17 1.09, H18 1.09
S4: C3 1.82, C5 1.76, O6 1.44, O7 1.44
C5: S4 1.76, H19 1.08, H20 1.10, H21 1.08
O6: S4 1.44
O7: S4 1.44
C8: N2 1.37, O9 1.22, C10 1.51
O9: C8 1.22
C10: C8 1.51, C11 1.53, H22 1.08, H23 1.09
C11: C10 1.53, N12 1.35, O13 1.21
N12: C11 1.35, H24 1.01, H25 1.01
O13: C11 1.21

Double bonds: S4=O6, S4=O7, C8=O9, C11=O13

SMILES: CN(CS(C)(=O)=O)C(=O)CC(N)=O